Bond lengths and angles, computed (isolated molecules, atoms numbered as in the SMILES, hydrogens last)

FC(F)[C@@H]1C[C@@H]2NCCC[C@H]21:

bond: length (Å)
- F1-C2: 1.362
- C2-F3: 1.363
- C2-C4: 1.493
- C4-C5: 1.560
- C5-C6: 1.539
- C6-N7: 1.443
- N7-C8: 1.475
- C8-C9: 1.535
- C9-C10: 1.541
- C10-C11: 1.508
- C11-C4: 1.543
- C11-C6: 1.517
- C2-H12: 1.091
- C4-H13: 1.090
- C5-H14: 1.086
- C5-H15: 1.090
- C6-H16: 1.103
- N7-H17: 1.013
- C8-H18: 1.089
- C8-H19: 1.101
- C9-H20: 1.091
- C9-H21: 1.092
- C10-H22: 1.093
- C10-H23: 1.090
- C11-H24: 1.096

angle: value (degrees)
- F1-C2-F3: 106.9
- F1-C2-C4: 110.6
- F3-C2-C4: 110.2
- C2-C4-C5: 117.8
- C2-C4-C11: 117.4
- C5-C4-C11: 86.4
- C4-C5-C6: 85.8
- C5-C6-N7: 127.9
- C5-C6-C11: 88.1
- N7-C6-C11: 111.3
- C6-N7-C8: 105.6
- N7-C8-C9: 112.6
- C8-C9-C10: 113.8
- C9-C10-C11: 103.9

C1CC[C@@H]2[C@@H](C1)C[C@@H]1NCO[C@@H]21:

bond: length (Å)
- C1-C2: 1.531
- C2-C3: 1.532
- C3-C4: 1.515
- C4-C5: 1.554
- C5-C6: 1.517
- C5-C7: 1.565
- C7-C8: 1.521
- C8-N9: 1.458
- N9-C10: 1.464
- C10-O11: 1.463
- O11-C12: 1.410
- C6-C1: 1.532
- C12-C8: 1.510
- C12-C4: 1.511
- C1-H13: 1.091
- C1-H14: 1.094
- C2-H15: 1.094
- C2-H16: 1.091
- C3-H17: 1.091
- C3-H18: 1.095
- C4-H19: 1.097
- C5-H20: 1.096
- C6-H21: 1.092
- C6-H22: 1.094
- C7-H23: 1.090
- C7-H24: 1.089
- C8-H25: 1.095
- N9-H26: 1.014
- C10-H27: 1.088
- C10-H28: 1.088
- C12-H29: 1.102

angle: value (degrees)
- C2-C1-C6: 112.9
- C1-C2-C3: 112.7
- C2-C3-C4: 108.4
- C3-C4-C5: 109.9
- C3-C4-C12: 123.0
- C5-C4-C12: 97.7
- C4-C5-C6: 110.2
- C4-C5-C7: 107.0
- C6-C5-C7: 119.2
- C5-C6-C1: 108.7
- C5-C7-C8: 101.3
- C7-C8-N9: 127.9
- C7-C8-C12: 104.5
- N9-C8-C12: 102.7

O=C(Nc1ccccn1)NC1CCC1:

bond: length (Å)
- O1=C2: 1.219
- C2-N3: 1.404
- N3-C4: 1.381
- C4:C5: 1.407
- C5:C6: 1.377
- C6:C7: 1.397
- C7:C8: 1.380
- C8:N9: 1.342
- C2-N10: 1.347
- N10-C11: 1.434
- C11-C12: 1.542
- C12-C13: 1.545
- C13-C14: 1.545
- N9:C4: 1.331
- C14-C11: 1.543
- N3-H15: 1.005
- C5-H16: 1.081
- C6-H17: 1.081
- C7-H18: 1.079
- C8-H19: 1.082
- N10-H20: 1.013
- C11-H21: 1.087
- C12-H22: 1.088
- C12-H23: 1.091
- C13-H24: 1.088
- C13-H25: 1.086
- C14-H26: 1.090
- C14-H27: 1.087

angle: value (degrees)
- O1-C2-N3: 118.1
- O1-C2-N10: 125.7
- N3-C2-N10: 116.2
- C2-N3-C4: 132.4
- N3-C4-C5: 118.1
- N3-C4-N9: 119.5
- C5-C4-N9: 122.4
- C4-C5-C6: 118.6
- C5-C6-C7: 119.4
- C6-C7-C8: 117.7
- C7-C8-N9: 124.0
- C8-N9-C4: 118.0
- C2-N10-C11: 122.0
- N10-C11-C12: 118.4

CC(C)(C)CC(=O)NCC(N)=O:

bond: length (Å)
- C1-C2: 1.527
- C2-C3: 1.527
- C2-C4: 1.527
- C2-C5: 1.544
- C5-C6: 1.509
- C6=O7: 1.227
- C6-N8: 1.355
- N8-C9: 1.450
- C9-C10: 1.527
- C10-N11: 1.352
- C10=O12: 1.217
- C1-H13: 1.088
- C1-H14: 1.091
- C1-H15: 1.091
- C3-H16: 1.091
- C3-H17: 1.090
- C3-H18: 1.092
- C4-H19: 1.090
- C4-H20: 1.091
- C4-H21: 1.091
- C5-H22: 1.093
- C5-H23: 1.090
- N8-H24: 1.004
- C9-H25: 1.085
- C9-H26: 1.089
- N11-H27: 1.003
- N11-H28: 1.009

angle: value (degrees)
- C1-C2-C3: 109.7
- C1-C2-C4: 109.2
- C1-C2-C5: 110.8
- C3-C2-C4: 109.3
- C3-C2-C5: 110.4
- C4-C2-C5: 107.4
- C2-C5-C6: 113.6
- C5-C6-O7: 122.6
- C5-C6-N8: 115.8
- O7-C6-N8: 121.5
- C6-N8-C9: 121.9
- N8-C9-C10: 112.5
- C9-C10-N11: 114.0
- C9-C10-O12: 121.8

C=C[C@@H](CC(C)=O)OC(=O)CCC#N:

bond: length (Å)
- C1=C2: 1.331
- C2-C3: 1.493
- C3-C4: 1.514
- C4-C5: 1.517
- C5-C6: 1.502
- C5=O7: 1.213
- C3-O8: 1.447
- O8-C9: 1.342
- C9=O10: 1.202
- C9-C11: 1.508
- C11-C12: 1.537
- C12-C13: 1.463
- C13#N14: 1.156
- C1-H15: 1.082
- C1-H16: 1.080
- C2-H17: 1.084
- C3-H18: 1.088
- C4-H19: 1.093
- C4-H20: 1.093
- C6-H21: 1.086
- C6-H22: 1.091
- C6-H23: 1.090
- C11-H24: 1.086
- C11-H25: 1.089
- C12-H26: 1.090
- C12-H27: 1.089

angle: value (degrees)
- C1-C2-C3: 122.9
- C2-C3-C4: 112.9
- C2-C3-O8: 109.3
- C4-C3-O8: 105.1
- C3-C4-C5: 112.9
- C4-C5-C6: 116.1
- C4-C5-O7: 121.6
- C6-C5-O7: 122.4
- C3-O8-C9: 116.7
- O8-C9-O10: 125.1
- O8-C9-C11: 110.0
- O10-C9-C11: 124.9
- C9-C11-C12: 111.2
- C11-C12-C13: 113.7

O=C(Nc1ccn[nH]1)[C@@]12CCOCC[C@@H]1CCCN2:

bond: length (Å)
- O1=C2: 1.222
- C2-N3: 1.357
- N3-C4: 1.388
- C4:C5: 1.379
- C5:C6: 1.409
- C6:N7: 1.327
- N7:N8: 1.349
- C2-C9: 1.537
- C9-C10: 1.537
- C10-C11: 1.521
- C11-O12: 1.417
- O12-C13: 1.412
- C13-C14: 1.551
- C14-C15: 1.530
- C15-C16: 1.530
- C16-C17: 1.522
- C17-C18: 1.520
- C18-N19: 1.467
- N8:C4: 1.348
- C15-C9: 1.544
- N19-C9: 1.470
- N3-H20: 1.010
- C5-H21: 1.075
- C6-H22: 1.076
- N8-H23: 1.006
- C10-H24: 1.093
- C10-H25: 1.092
- C11-H26: 1.089
- C11-H27: 1.096
- C13-H28: 1.095
- C13-H29: 1.087
- C14-H30: 1.094
- C14-H31: 1.091
- C15-H32: 1.088
- C16-H33: 1.094
- C16-H34: 1.091
- C17-H35: 1.091
- C17-H36: 1.093
- C18-H37: 1.094
- C18-H38: 1.090
- N19-H39: 1.012

angle: value (degrees)
- O1-C2-N3: 123.4
- O1-C2-C9: 122.8
- N3-C2-C9: 113.8
- C2-N3-C4: 125.2
- N3-C4-C5: 129.8
- N3-C4-N8: 122.9
- C5-C4-N8: 107.3
- C4-C5-C6: 103.7
- C5-C6-N7: 112.3
- C6-N7-N8: 104.3
- N7-N8-C4: 112.4
- C2-C9-C10: 106.9
- C2-C9-C15: 109.5
- C2-C9-N19: 108.6